Computed bond dissociation enthalpies (isolated molecules, 298.15 K, ±2 kJ/mol):

Fc1cc2ncc(CNC3CCCCC3)nc2cn1

bond: radicals formed | bond dissociation enthalpy (kJ/mol)
C-N: [CH2]c1cnc2cc(F)ncc2n1 + [NH]C1CCCCC1 | 298.1
C-H: Fc1cc2ncc([CH]NC3CCCCC3)nc2cn1 + hydrogen atom ([H]) | 322.0
C-N: [NH]Cc1cnc2cc(F)ncc2n1 + [CH]1CCCCC1 | 352.7
C-H: Fc1cc2ncc(CN[C]3CCCCC3)nc2cn1 + hydrogen atom ([H]) | 387.5
C-C: Fc1cc2nc[c]nc2cn1 + [CH2]NC1CCCCC1 | 388.4
N-H: Fc1cc2ncc(C[N]C3CCCCC3)nc2cn1 + hydrogen atom ([H]) | 397.3
C-H: Fc1cc2ncc(CNC3C[CH]CCC3)nc2cn1 + hydrogen atom ([H]) | 413.8
C-H: Fc1cc2ncc(CNC3CC[CH]CC3)nc2cn1 + hydrogen atom ([H]) | 415.2
C-H: Fc1cc2ncc(CNC3[CH]CCCC3)nc2cn1 + hydrogen atom ([H]) | 415.8
C-H: Fc1cc2n[c]c(CNC3CCCCC3)nc2cn1 + hydrogen atom ([H]) | 447.5
C-H: Fc1cc2ncc(CNC3CCCCC3)nc2[c]n1 + hydrogen atom ([H]) | 456.7
C-H: Fc1[c]c2ncc(CNC3CCCCC3)nc2cn1 + hydrogen atom ([H]) | 488.4
C-F: fluorine atom ([F]) + [c]1cc2ncc(CNC3CCCCC3)nc2cn1 | 530.7

Fc1ccc(OC(F)(F)F)nn1

C-O: [O]c1ccc(F)nn1 + F[C](F)F | 364.5
C-O: Fc1cc[c]nn1 + [O]C(F)(F)F | 454.7
C-H: Fc1[c]cc(OC(F)(F)F)nn1 + hydrogen atom ([H]) | 477.3
C-H: Fc1c[c]c(OC(F)(F)F)nn1 + hydrogen atom ([H]) | 478.0
C-F: fluorine atom ([F]) + FC(F)(F)Oc1cc[c]nn1 | 524.3
C-F: F[C](F)Oc1ccc(F)nn1 + fluorine atom ([F]) | 528.8

Fc1ccc2c(c1)CCC2

C-H: Fc1ccc2c(c1)[CH]CC2 + hydrogen atom ([H]) | 363.9
C-H: Fc1ccc2c(c1)CC[CH]2 + hydrogen atom ([H]) | 365.6
C-H: Fc1ccc2c(c1)C[CH]C2 + hydrogen atom ([H]) | 406.5
C-H: Fc1c[c]c2c(c1)CCC2 + hydrogen atom ([H]) | 471.5
C-H: Fc1[c]c2c(cc1)CCC2 + hydrogen atom ([H]) | 480.5
C-H: Fc1[c]cc2c(c1)CCC2 + hydrogen atom ([H]) | 481.6
C-F: fluorine atom ([F]) + [c]1ccc2c(c1)CCC2 | 529.3

Fc1cccc(CNc2nc3c(c4occc24)CCCC3)c1

C-N: [CH2]c1cccc(F)c1 + [NH]c1nc2c(c3occc13)CCCC2 | 260.9
C-H: Fc1cccc([CH]Nc2nc3c(c4occc24)CCCC3)c1 + hydrogen atom ([H]) | 335.5
C-H: Fc1cccc(CNc2nc3c(c4occc24)[CH]CCC3)c1 + hydrogen atom ([H]) | 358.9
C-H: Fc1cccc(CNc2nc3c(c4occc24)CCC[CH]3)c1 + hydrogen atom ([H]) | 359.0
N-H: Fc1cccc(C[N]c2nc3c(c4occc24)CCCC3)c1 + hydrogen atom ([H]) | 374.4
C-C: Fc1c[c]ccc1 + [CH2]Nc1nc2c(c3occc13)CCCC2 | 398.0
C-H: Fc1cccc(CNc2nc3c(c4occc24)CC[CH]C3)c1 + hydrogen atom ([H]) | 413.3
C-H: Fc1cccc(CNc2nc3c(c4occc24)C[CH]CC3)c1 + hydrogen atom ([H]) | 414.8
C-N: [NH]Cc1cccc(F)c1 + [c]1nc2c(c3occc13)CCCC2 | 427.6
C-H: Fc1c[c]cc(CNc2nc3c(c4occc24)CCCC3)c1 + hydrogen atom ([H]) | 471.6
C-H: Fc1cc[c]c(CNc2nc3c(c4occc24)CCCC3)c1 + hydrogen atom ([H]) | 473.2
C-H: Fc1[c]c(CNc2nc3c(c4occc24)CCCC3)ccc1 + hydrogen atom ([H]) | 480.6
C-H: Fc1[c]ccc(CNc2nc3c(c4occc24)CCCC3)c1 + hydrogen atom ([H]) | 482.0
C-H: Fc1cccc(CNc2nc3c(c4oc[c]c24)CCCC3)c1 + hydrogen atom ([H]) | 500.6
C-H: Fc1cccc(CNc2nc3c(c4o[c]cc24)CCCC3)c1 + hydrogen atom ([H]) | 501.2
C-F: fluorine atom ([F]) + [c]1cccc(CNc2nc3c(c4occc24)CCCC3)c1 | 529.4

Fc1ccccc1CS

C-S: [CH2]c1ccccc1F + sulfanyl radical ([SH]) | 260.8
C-H: Fc1ccccc1[CH]S + hydrogen atom ([H]) | 359.0
S-H: Fc1ccccc1C[S] + hydrogen atom ([H]) | 366.7
C-C: Fc1[c]cccc1 + [CH2]S | 413.5
C-H: Fc1ccc[c]c1CS + hydrogen atom ([H]) | 473.3
C-H: Fc1c[c]ccc1CS + hydrogen atom ([H]) | 474.0
C-H: Fc1cc[c]cc1CS + hydrogen atom ([H]) | 475.3
C-H: Fc1[c]cccc1CS + hydrogen atom ([H]) | 482.0
C-F: fluorine atom ([F]) + SCc1[c]cccc1 | 530.0

Fc1ccnn1C(F)F

C-N: FC1=CC=N[N]1 + F[CH]F | 384.7
C-H: F[C](F)n1nccc1F + hydrogen atom ([H]) | 444.1
C-H: Fc1c[c]nn1C(F)F + hydrogen atom ([H]) | 490.9
C-F: F[CH]n1nccc1F + fluorine atom ([F]) | 497.9
C-H: Fc1[c]cnn1C(F)F + hydrogen atom ([H]) | 511.0
C-F: fluorine atom ([F]) + FC(F)n1[c]ccn1 | 533.6

Fc1ccnnc1Br

C-Br: Fc1[c]nncc1 + bromine atom ([Br]) | 319.5
C-H: Fc1c[c]nnc1Br + hydrogen atom ([H]) | 460.3
C-H: Fc1[c]cnnc1Br + hydrogen atom ([H]) | 478.0
C-F: fluorine atom ([F]) + Brc1[c]ccnn1 | 516.0

Fc1ccnnn1

C-H: Fc1c[c]nnn1 + hydrogen atom ([H]) | 457.3
C-H: Fc1[c]cnnn1 + hydrogen atom ([H]) | 474.7
C-F: fluorine atom ([F]) + [c]1ccnnn1 | 519.0